**Effects of one substituent, computed (gas phase, 298.15 K, from a machine-learned potential, ±2 kJ/mol)**

Bond dissociation enthalpy

substituent: molecule | product | bond dissociation enthalpy (kJ/mol)
methoxymethyl: COCCC(N)(O)CC(C)=O | COC[CH]C(N)(O)CC(C)=O + [H] | 424
H: CC(=O)CC(C)(N)O | [CH2]C(N)(O)CC(C)=O + [H] | 433
dimethylamino: CC(=O)CC(N)(O)CN(C)C | CC(=O)CC(N)(O)[CH]N(C)C + [H] | 391
ethynyl: C#CCC(N)(O)CC(C)=O | C#C[CH]C(N)(O)CC(C)=O + [H] | 379
cyano: CC(=O)CC(N)(O)CC#N | CC(=O)CC(N)(O)[CH]C#N + [H] | 396

Hydrolysis of the C(=O)-O bond with O

substituent: molecule | product | reaction enthalpy (kJ/mol)
fluoro: NC(O)C(=O)OCF | NC(O)C(=O)O + OCF | -7
ethyl: CCCOC(=O)C(N)O | CCCO + NC(O)C(=O)O | 18
acetamido: CC(=O)NCOC(=O)C(N)O | CC(=O)NCO + NC(O)C(=O)O | 3
benzyl: NC(O)C(=O)OCCc1ccccc1 | NC(O)C(=O)O + OCCc1ccccc1 | 15
cyano: N#CCOC(=O)C(N)O | N#CCO + NC(O)C(=O)O | 3

Proton affinity

substituent: molecule | product | proton affinity (kJ/mol)
hydroxy: O=C(OCO)c1cccc(Br)c1 | O=C([OH+]CO)c1cccc(Br)c1 | 747
carboxy: O=C(O)COC(=O)c1cccc(Br)c1 | O=C(O)C[OH+]C(=O)c1cccc(Br)c1 | 768
methoxycarbonyl: COC(=O)COC(=O)c1cccc(Br)c1 | COC(=O)C[OH+]C(=O)c1cccc(Br)c1 | 784
cyclopropyl: O=C(OCC1CC1)c1cccc(Br)c1 | O=C([OH+]CC1CC1)c1cccc(Br)c1 | 771
methylsulfonyl: CS(=O)(=O)COC(=O)c1cccc(Br)c1 | CS(=O)(=O)C[OH+]C(=O)c1cccc(Br)c1 | 750